Calculated conformers (isolated molecules, atoms numbered as in the SMILES, hydrogens last, machine-learned potential, ±0.4 kJ/mol):

c1ccc(OC[C@@H]2N[C@H]3CCCN[C@H]3O2)nc1:

conformer  shape                                                                                        relative energy (kJ/mol)
1          C3-C4-O5-C6 170°; C4-O5-C6-C7 -94°; O5-C6-C7-N8 173°                                         0.0
2          C3-C4-O5-C6 -177°; C4-O5-C6-C7 177°; O5-C6-C7-N8 60°                                         1.5
3          C3-C4-O5-C6 -179°; C4-O5-C6-C7 179°; O5-C6-C7-N8 51°; N8 on C9 axial; O15 on C14 equatorial  1.7
4          C3-C4-O5-C6 180°; C4-O5-C6-C7 78°; O5-C6-C7-N8 171°                                          3.6
5          C3-C4-O5-C6 -170°; C4-O5-C6-C7 100°; O5-C6-C7-N8 61°                                         5.6

NCN[C@@H](C=O)[C@]1(NC(=O)c2cnc(Br)cn2)CCCS1:

conformer  shape                                                                                                                      relative energy (kJ/mol)
1          H22-N1-C2-N3 71°; N1-C2-N3-C4 176°; C2-N3-C4-C5 70°; N3-C4-C5-O6 -102°; N3-C4-C7-N8 -174°                                  0.0
2          H22-N1-C2-N3 51°; N1-C2-N3-C4 -139°; C2-N3-C4-C5 145°; N3-C4-C5-O6 119°; N3-C4-C7-N8 -179°                                 2.7
3          H22-N1-C2-N3 73°; N1-C2-N3-C4 -68°; C2-N3-C4-C5 171°; N3-C4-C5-O6 -162°; N3-C4-C7-N8 -36°                                  3.0
4          H22-N1-C2-N3 -163°; N1-C2-N3-C4 64°; C2-N3-C4-C5 92°; N3-C4-C5-O6 -102°; N3-C4-C7-N8 80°; hydrogen bond N3-H···O10 2.00 Å  3.4
5          H22-N1-C2-N3 66°; N1-C2-N3-C4 71°; C2-N3-C4-C5 69°; N3-C4-C5-O6 -156°; N3-C4-C7-N8 -49°                                    4.4